Conformers of CC#CN[C@H](C(=O)O)N(C)C, calculated (gas phase, atoms numbered as in the SMILES, hydrogens last, ±0.4 kJ/mol)

| conformer | shape | ΔE (kJ/mol) |
| --- | --- | --- |
| 1 | C3-N4-C5-C6 -151°; N4-C5-C6-O7 23°; C5-C6-O8-H17 9°; N4-C5-N9-C10 47°; hydrogen bond N4-H···O7 2.17 Å; hydrogen bond O8-H···N9 1.96 Å | 0.00 |
| 2 | C3-N4-C5-C6 -179°; N4-C5-C6-O7 -37°; C5-C6-O8-H17 177°; N4-C5-N9-C10 43° | 13.74 |
| 3 | C3-N4-C5-C6 -88°; N4-C5-C6-O7 -28°; C5-C6-O8-H17 178°; N4-C5-N9-C10 55° | 14.33 |
| 4 | C3-N4-C5-C6 -76°; N4-C5-C6-O7 164°; C5-C6-O8-H17 6°; N4-C5-N9-C10 -159°; hydrogen bond O8-H···N4 2.03 Å | 15.18 |
| 5 | C3-N4-C5-C6 -178°; N4-C5-C6-O7 149°; C5-C6-O8-H17 -177°; N4-C5-N9-C10 -166° | 19.74 |